A molecule relaxed and distorted: calculated positions (Å); atoms in the order of the SMILES, hydrogens last

Cc1ccc(C(=O)CC(=O)N(C)C)cc1

Relaxed:
30
positions
C -0.01 -2.11 4.40
C -0.34 -1.54 3.05
C -0.01 -0.23 2.72
C -0.34 0.30 1.48
C -0.99 -0.49 0.53
C -1.36 0.02 -0.82
O -1.88 -0.71 -1.64
C -1.08 1.48 -1.16
C 0.40 1.79 -1.35
O 1.01 2.43 -0.50
N 0.99 1.32 -2.47
C 0.32 0.66 -3.58
C 2.39 1.63 -2.71
C -1.32 -1.81 0.85
C -1.00 -2.32 2.10
H 0.56 -1.40 5.00
H -0.92 -2.36 4.95
H 0.58 -3.02 4.30
H 0.50 0.39 3.44
H -0.05 1.32 1.24
H -1.41 2.12 -0.34
H -1.66 1.71 -2.05
H 0.90 -0.21 -3.87
H 0.25 1.33 -4.44
H -0.67 0.33 -3.30
H 2.49 2.33 -3.54
H 2.81 2.07 -1.81
H 2.93 0.72 -2.95
H -1.82 -2.41 0.11
H -1.26 -3.35 2.34

8.15 eV higher:
30
positions
C -0.09 -1.96 4.47
C -0.29 -1.41 3.10
C 0.14 -0.24 2.73
C -0.48 0.29 1.66
C -1.00 -0.49 0.65
C -1.35 -0.05 -0.73
O -1.89 -0.59 -1.56
C -0.97 1.47 -1.11
C 0.30 1.75 -1.38
O 1.07 2.44 -0.51
N 1.06 1.37 -2.70
C 0.37 0.81 -3.60
C 2.40 1.78 -2.69
C -1.38 -1.84 0.87
C -0.98 -2.19 2.04
H 0.65 -1.51 4.97
H -0.93 -2.32 5.01
H 0.50 -3.06 4.16
H 0.62 0.41 3.33
H -0.07 1.21 1.39
H -1.34 2.13 -0.43
H -1.83 1.77 -1.98
H 0.90 -0.18 -3.94
H 0.28 1.30 -4.51
H -0.58 0.38 -3.44
H 2.53 2.36 -3.55
H 2.87 2.06 -1.77
H 2.80 0.65 -3.06
H -1.89 -2.26 -0.01
H -1.12 -3.42 2.48